# Computed vibrations (isolated molecules, harmonic)

## CC(C)[C@H]1C=C1c1ccc(Cl)cc1, C12H13Cl

Harmonic vibrations (cm^-1): 36, 43, 63, 99, 139, 241, 243, 248, 261, 294, 317, 357, 401, 419, 450, 482, 509, 550, 633, 650, 699, 744, 753, 808, 841, 850, 893, 928, 951, 969, 973, 984, 1011, 1034, 1051, 1108, 1117, 1120, 1152, 1178, 1191, 1216, 1268, 1303, 1324, 1346, 1352, 1391, 1405, 1425, 1430, 1490, 1498, 1509, 1513, 1523, 1610, 1638, 1796, 3008, 3025, 3029, 3048, 3098, 3102, 3105, 3113, 3191, 3194, 3213, 3215, 3276
Zero-point energy: 133.6 kcal/mol
Entropy at 298.15 K (vibrations below 60 cm^-1 counted as 60): 470.2 J/(mol K)
Rotational constants (GHz): 1.722, 0.308, 0.283

## C[C@H]1CCC[C@H]2CNC[C@@H]2C1, C10H19N

Harmonic vibrations (cm^-1): 79, 87, 158, 218, 250, 260, 297, 302, 320, 364, 398, 450, 467, 530, 597, 646, 770, 801, 848, 864, 880, 892, 930, 950, 970, 986, 1006, 1044, 1054, 1067, 1083, 1099, 1105, 1121, 1159, 1178, 1179, 1194, 1230, 1242, 1251, 1266, 1273, 1314, 1319, 1322, 1337, 1344, 1369, 1376, 1390, 1394, 1397, 1408, 1412, 1416, 1444, 1488, 1490, 1494, 1501, 1506, 1506, 1515, 1530, 2938, 2977, 3006, 3007, 3011, 3013, 3018, 3024, 3024, 3034, 3052, 3056, 3060, 3068, 3069, 3086, 3097, 3107, 3543
Zero-point energy: 176.3 kcal/mol
Entropy at 298.15 K (vibrations below 60 cm^-1 counted as 60): 413.4 J/(mol K)
Rotational constants (GHz): 1.839, 0.822, 0.618

## C=C(CO/C=C\c1ccco1)c1ccc(F)cc1, C15H13FO2

Harmonic vibrations (cm^-1): 12, 23, 42, 52, 84, 99, 119, 180, 194, 215, 288, 311, 353, 366, 401, 419, 475, 478, 507, 522, 608, 609, 639, 650, 684, 688, 724, 743, 756, 776, 790, 824, 827, 842, 857, 880, 900, 923, 931, 938, 956, 959, 975, 995, 1030, 1034, 1050, 1111, 1113, 1116, 1142, 1170, 1178, 1221, 1245, 1267, 1270, 1303, 1311, 1323, 1348, 1382, 1407, 1435, 1444, 1458, 1501, 1535, 1553, 1618, 1635, 1657, 1691, 1705, 3031, 3106, 3145, 3151, 3188, 3193, 3212, 3216, 3218, 3236, 3258, 3286, 3291
Zero-point energy: 152.1 kcal/mol
Entropy at 298.15 K (vibrations below 60 cm^-1 counted as 60): 527.5 J/(mol K)
Rotational constants (GHz): 0.458, 0.447, 0.267

## CP(C)C[C@H](O)[C@@H](O)CCl, C6H14ClO2P

Harmonic vibrations (cm^-1): 40, 44, 99, 107, 138, 182, 194, 210, 221, 236, 270, 299, 319, 386, 402, 460, 583, 628, 645, 710, 736, 740, 779, 798, 831, 842, 903, 934, 973, 974, 1014, 1068, 1091, 1102, 1162, 1210, 1256, 1269, 1290, 1320, 1324, 1334, 1359, 1397, 1424, 1443, 1464, 1464, 1469, 1477, 1480, 1491, 3018, 3027, 3031, 3041, 3066, 3075, 3103, 3116, 3118, 3130, 3143, 3172, 3646, 3740
Zero-point energy: 125.8 kcal/mol
Entropy at 298.15 K (vibrations below 60 cm^-1 counted as 60): 471.5 J/(mol K)
Rotational constants (GHz): 1.903, 0.445, 0.426

## N#Cc1cc(Cl)cc([C@H](O)ONc2ccc(Cl)c3c[nH]cc23)c1, C16H11Cl2N3O2

Harmonic vibrations (cm^-1): 13, 16, 29, 38, 79, 98, 116, 139, 156, 180, 189, 200, 203, 209, 261, 302, 316, 339, 378, 385, 398, 415, 430, 456, 482, 536, 539, 551, 561, 579, 592, 602, 608, 624, 636, 652, 678, 687, 738, 742, 776, 779, 836, 872, 891, 901, 912, 916, 927, 940, 960, 969, 1000, 1015, 1053, 1094, 1097, 1116, 1122, 1146, 1168, 1175, 1233, 1238, 1251, 1269, 1292, 1294, 1335, 1375, 1381, 1386, 1431, 1443, 1447, 1474, 1479, 1488, 1501, 1571, 1589, 1629, 1651, 1672, 2281, 3006, 3196, 3196, 3215, 3221, 3230, 3287, 3290, 3498, 3668, 3808
Zero-point energy: 153.2 kcal/mol
Entropy at 298.15 K (vibrations below 60 cm^-1 counted as 60): 605.9 J/(mol K)
Rotational constants (GHz): 0.417, 0.111, 0.094

## CC(=O)C(=S)CC(C)(C)C, C8H14OS

Harmonic vibrations (cm^-1): 36, 54, 85, 118, 137, 216, 238, 264, 278, 289, 311, 349, 369, 382, 419, 456, 486, 530, 635, 719, 760, 877, 922, 951, 954, 963, 974, 1016, 1031, 1054, 1091, 1178, 1232, 1260, 1275, 1278, 1333, 1341, 1395, 1404, 1406, 1432, 1468, 1473, 1476, 1485, 1490, 1492, 1511, 1515, 1523, 1741, 3024, 3026, 3031, 3050, 3056, 3095, 3103, 3105, 3107, 3111, 3113, 3115, 3130, 3170
Zero-point energy: 128.5 kcal/mol
Entropy at 298.15 K (vibrations below 60 cm^-1 counted as 60): 453.9 J/(mol K)
Rotational constants (GHz): 1.522, 0.853, 0.678